Computed electron affinities of radicals (gas phase, 298.15 K, from a machine-learned potential, ±0.02 eV):

radical	anion	electron affinity (eV)
[CH2]C(=O)NCC=CCC=O	[CH2-]C(=O)NCC=CCC=O	1.934
CC(=O)[N]CC=CCC=O	CC(=O)[N-]CC=CCC=O	3.104
CC(=O)NCC=C[CH]C=O	CC(=O)NCC=C[CH-]C=O	2.367
[CH2]C(=O)NCC=CCCc1ccccc1	[CH2-]C(=O)NCC=CCCc1ccccc1	1.718
CC(=O)[N]CC=CCCc1ccccc1	CC(=O)[N-]CC=CCCc1ccccc1	2.957
[CH2]C(=O)NCC=CCF	[CH2-]C(=O)NCC=CCF	1.755
CC(=O)[N]CC=CCF	CC(=O)[N-]CC=CCF	2.953
[CH2]C(=O)NCC=CCN(C)C	[CH2-]C(=O)NCC=CCN(C)C	1.620
CC(=O)[N]CC=CCN(C)C	CC(=O)[N-]CC=CCN(C)C	2.786
[CH2]C(=O)NCC=CCNC(C)=O	[CH2-]C(=O)NCC=CCNC(C)=O	2.091
CC(=O)[N]CC=CCNC(C)=O	CC(=O)[N-]CC=CCNC(C)=O	3.416
[CH2]C(=O)NCC=CCN[N+](=O)[O-]	[CH2-]C(=O)NCC=CCN[N+](=O)[O-]	2.329
CC(=O)[N]CC=CCN[N+](=O)[O-]	CC(=O)[N-]CC=CCN[N+](=O)[O-]	3.533